## Computed conformers (gas phase, atoms numbered as in the SMILES, hydrogens last, machine-learned potential, ±0.4 kJ/mol)

### CC1CCN(S(C)(=O)=O)CC1

| conformer | shape | ΔE (kJ/mol) |
| --- | --- | --- |
| 1 | C4-N5-S6-C7 -71°; C1 on C2 equatorial; S6 on N5 equatorial | 0.00 |
| 2 | C4-N5-S6-C7 -143°; C1 on C2 equatorial; S6 on N5 equatorial | 6.42 |
| 3 | C4-N5-S6-C7 74° | 24.40 |
| 4 | C4-N5-S6-C7 75° | 26.84 |
| 5 | C4-N5-S6-C7 73° | 26.92 |

### CC1CCN([N+](=O)[O-])CC1

| conformer | shape | ΔE (kJ/mol) |
| --- | --- | --- |
| 1 | C4-N5-N6-O7 158° | 0.00 |
| 2 | C4-N5-N6-O7 23° | 1.16 |
| 3 | C4-N5-N6-O7 -23° | 7.90 |
| 4 | C4-N5-N6-O7 13° | 21.64 |
| 5 | C4-N5-N6-O7 -19° | 22.41 |

### CCC1CCN(C(N)=O)CC1

| conformer | shape | ΔE (kJ/mol) |
| --- | --- | --- |
| 1 | C1-C2-C3-C4 -63°; C5-N6-C7-N8 26°; N6-C7-N8-H22 34° | 0.00 |
| 2 | C1-C2-C3-C4 -63°; C5-N6-C7-N8 -3°; N6-C7-N8-H22 39° | 2.37 |
| 3 | C1-C2-C3-C4 -63°; C5-N6-C7-N8 -26°; N6-C7-N8-H22 -35° | 3.65 |
| 4 | C1-C2-C3-C4 62°; C5-N6-C7-N8 -23°; N6-C7-N8-H22 -34° | 5.59 |
| 5 | C1-C2-C3-C4 -64°; C5-N6-C7-N8 -26°; N6-C7-N8-H22 -34° | 7.98 |

### CCC1CCN(C2CC2)CC1

| conformer | shape | ΔE (kJ/mol) |
| --- | --- | --- |
| 1 | C1-C2-C3-C4 -173°; C5-N6-C7-C8 -82°; C2 on C3 axial; C7 on N6 axial | 0.00 |
| 2 | C1-C2-C3-C4 177°; C5-N6-C7-C8 -84° | 6.90 |
| 3 | C1-C2-C3-C4 -70°; C5-N6-C7-C8 -151° | 11.15 |
| 4 | C1-C2-C3-C4 -59°; C5-N6-C7-C8 -82° | 13.49 |
| 5 | C1-C2-C3-C4 -178°; C5-N6-C7-C8 82° | 13.65 |

### CCC1CCN(CN)CC1

| conformer | shape | ΔE (kJ/mol) |
| --- | --- | --- |
| 1 | C1-C2-C3-C4 -174°; C5-N6-C7-N8 -70°; N6-C7-N8-H23 -49°; C2 on C3 equatorial; C7 on N6 equatorial | 0.00 |
| 2 | C1-C2-C3-C4 -173°; C5-N6-C7-N8 -167°; N6-C7-N8-H23 -70°; C2 on C3 equatorial; C7 on N6 equatorial | 0.03 |
| 3 | C1-C2-C3-C4 -175°; C5-N6-C7-N8 -68°; N6-C7-N8-H23 172°; C2 on C3 equatorial; C7 on N6 equatorial | 2.51 |
| 4 | C1-C2-C3-C4 61°; C5-N6-C7-N8 -70°; N6-C7-N8-H23 -49°; C2 on C3 equatorial; C7 on N6 equatorial | 4.03 |
| 5 | C1-C2-C3-C4 63°; C5-N6-C7-N8 -169°; N6-C7-N8-H23 69°; C2 on C3 equatorial; C7 on N6 equatorial | 6.51 |

### CCC1CCN(CO)CC1

| conformer | shape | ΔE (kJ/mol) |
| --- | --- | --- |
| 1 | C1-C2-C3-C4 63°; C5-N6-C7-O8 166°; N6-C7-O8-H23 -52°; C2 on C3 equatorial; C7 on N6 equatorial | 0.00 |
| 2 | C1-C2-C3-C4 -63°; C5-N6-C7-O8 61°; N6-C7-O8-H23 75°; C2 on C3 equatorial; C7 on N6 equatorial | 0.15 |
| 3 | C1-C2-C3-C4 -63°; C5-N6-C7-O8 -67°; N6-C7-O8-H23 75°; C2 on C3 equatorial; C7 on N6 equatorial | 4.11 |
| 4 | C1-C2-C3-C4 -62°; C5-N6-C7-O8 64°; N6-C7-O8-H23 178°; C2 on C3 equatorial; C7 on N6 equatorial | 4.15 |
| 5 | C1-C2-C3-C4 -62°; C5-N6-C7-O8 -64°; N6-C7-O8-H23 179°; C2 on C3 equatorial; C7 on N6 equatorial | 8.15 |